**Bond strengths (computed, isolated molecules, 298.15 K, ±0.02 eV)**

CCc1cccc(C#N)c1:

| bond | radicals formed | bond dissociation enthalpy (eV) |
| --- | --- | --- |
| C-C | [CH3] (methyl radical) + [CH2]c1cccc(C#N)c1 | 3.387 |
| C-C | [CH2]C (ethyl radical) + N#Cc1c[c]ccc1 | 4.478 |
| C-C | CCc1c[c]ccc1 + [C]#N | 5.807 |
| C-H | [CH2]Cc1cccc(C#N)c1 + [H] (hydrogen atom) | 4.419 |
| C-H | C[CH]c1cccc(C#N)c1 + [H] (hydrogen atom) | 3.801 |
| C-H | CCc1[c]ccc(C#N)c1 + [H] (hydrogen atom) | 4.897 |
| C-H | CCc1c[c]cc(C#N)c1 + [H] (hydrogen atom) | 4.908 |
| C-H | CCc1cc[c]c(C#N)c1 + [H] (hydrogen atom) | 4.976 |
| C-H | CCc1[c]c(C#N)ccc1 + [H] (hydrogen atom) | 4.957 |

CCc1cccc(C2CC2)c1:

| bond | radicals formed | bond dissociation enthalpy (eV) |
| --- | --- | --- |
| C-C | [CH3] (methyl radical) + [CH2]c1cccc(C2CC2)c1 | 3.359 |
| C-C | [CH2]C (ethyl radical) + [c]1cccc(C2CC2)c1 | 4.421 |
| C-C | CCc1c[c]ccc1 + [CH]1CC1 | 4.871 |
| C-H | [CH2]Cc1cccc(C2CC2)c1 + [H] (hydrogen atom) | 4.411 |
| C-H | C[CH]c1cccc(C2CC2)c1 + [H] (hydrogen atom) | 3.830 |
| C-H | CCc1[c]ccc(C2CC2)c1 + [H] (hydrogen atom) | 4.896 |
| C-H | CCc1c[c]cc(C2CC2)c1 + [H] (hydrogen atom) | 4.870 |
| C-H | CCc1cc[c]c(C2CC2)c1 + [H] (hydrogen atom) | 4.870 |
| C-H | CCc1cccc([C]2CC2)c1 + [H] (hydrogen atom) | 4.234 |
| C-H | CCc1cccc(C2[CH]C2)c1 + [H] (hydrogen atom) | 4.689 |
| C-H | CCc1[c]c(C2CC2)ccc1 + [H] (hydrogen atom) | 4.852 |

CCc1cccc(CO)c1:

| bond | radicals formed | bond dissociation enthalpy (eV) |
| --- | --- | --- |
| C-C | [CH3] (methyl radical) + [CH2]c1cccc(CO)c1 | 3.366 |
| C-C | [CH2]C (ethyl radical) + OCc1c[c]ccc1 | 4.427 |
| C-C | CCc1c[c]ccc1 + [CH2]O | 4.291 |
| C-O | [CH2]c1cccc(CC)c1 + [OH] (hydroxyl radical) | 3.527 |
| C-H | [CH2]Cc1cccc(CO)c1 + [H] (hydrogen atom) | 4.412 |
| C-H | C[CH]c1cccc(CO)c1 + [H] (hydrogen atom) | 3.786 |
| C-H | CCc1[c]ccc(CO)c1 + [H] (hydrogen atom) | 4.888 |
| C-H | CCc1c[c]cc(CO)c1 + [H] (hydrogen atom) | 4.877 |
| C-H | CCc1cc[c]c(CO)c1 + [H] (hydrogen atom) | 4.899 |
| C-H | CCc1cccc([CH]O)c1 + [H] (hydrogen atom) | 3.613 |
| O-H | CCc1cccc(C[O])c1 + [H] (hydrogen atom) | 4.553 |
| C-H | CCc1[c]c(CO)ccc1 + [H] (hydrogen atom) | 4.880 |